**Calculated bond dissociation enthalpies (gas phase, 298.15 K, some bonds left out, ±0.03 eV)**

**CC(=O)N(C(C)=O)C1CCC(C)CC(CO)(C(N)=O)C1**

bond: radicals formed, bond dissociation enthalpy (eV)
N-H: CC(=O)N(C(C)=O)C1CCC(C)CC(CO)(C([NH])=O)C1 + [H], 5.016
O-H: CC(=O)N(C(C)=O)C1CCC(C)CC(C[O])(C(N)=O)C1 + [H], 4.580
C-N: CC(=O)N(C(C)=O)C1CCC(C)CC([C]=O)(CO)C1 + [NH2], 4.420
C-H: [CH2]C1CCC(N(C(C)=O)C(C)=O)CC(CO)(C(N)=O)C1 + [H], 4.420
C-H: CC(=O)N(C(C)=O)C1[CH]CC(C)CC(CO)(C(N)=O)C1 + [H], 4.296
C-H: CC(=O)N(C(C)=O)C1C[CH]C(C)CC(CO)(C(N)=O)C1 + [H], 4.281
C-H: [CH2]C(=O)N(C(C)=O)C1CCC(C)CC(CO)(C(N)=O)C1 + [H], 4.231
C-H: CC(=O)N(C(C)=O)C1CCC(C)[CH]C(CO)(C(N)=O)C1 + [H], 4.205
C-O: [CH2]C1(C(N)=O)CC(C)CCC(N(C(C)=O)C(C)=O)C1 + [OH], 4.181
C-H: CC(=O)N(C(C)=O)C1CCC(C)CC([CH]O)(C(N)=O)C1 + [H], 4.173
C-H: C[C]1CCC(N(C(C)=O)C(C)=O)CC(CO)(C(N)=O)C1 + [H], 4.167
C-H: CC(=O)N(C(C)=O)C1[CH]C(CO)(C(N)=O)CC(C)CC1 + [H], 4.138
C-N: CC(=O)[N]C(C)=O + CC1CC[CH]CC(CO)(C(N)=O)C1, 4.042
C-H: CC(=O)N([C]1CCC(C)CC(CO)(C(N)=O)C1)C(C)=O + [H], 3.925
C-C: CC(=O)N(C(C)=O)C1CC[CH]CC(CO)(C(N)=O)C1 + [CH3], 3.776
C-C: CC(=O)N(C(C)=O)C1CCC(C)C[C](CO)C1 + N[C]=O, 3.736
C-C: [CH3] + CC(=O)N([C]=O)C1CCC(C)CC(CO)(C(N)=O)C1, 3.574
C-C: CC(=O)N(C(C)=O)C1CCC(C)C[C](C(N)=O)C1 + [CH2]O, 3.393

**CS(=O)(=O)c1cc(Cc2ccccc2)[nH]n1**

C-H: CS(=O)(=O)c1[c]c(Cc2ccccc2)[nH]n1 + [H], 5.321
C-H: CS(=O)(=O)c1cc(Cc2cc[c]cc2)[nH]n1 + [H], 4.910
C-H: CS(=O)(=O)c1cc(Cc2c[c]ccc2)[nH]n1 + [H], 4.897
C-H: CS(=O)(=O)c1cc(Cc2[c]cccc2)[nH]n1 + [H], 4.894
N-H: CS(=O)(=O)C1=N[N]C(Cc2ccccc2)=C1 + [H], 4.668
C-H: [CH2]S(=O)(=O)c1cc(Cc2ccccc2)[nH]n1 + [H], 4.543
C-C: CS(=O)(=O)c1c[c][nH]n1 + [CH2]c1ccccc1, 4.355
C-C: [CH2]c1cc(S(C)(=O)=O)n[nH]1 + [c]1ccccc1, 3.992
C-S: C[S](=O)=O + [c]1cc(Cc2ccccc2)[nH]n1, 3.704
C-H: CS(=O)(=O)c1cc([CH]c2ccccc2)[nH]n1 + [H], 3.599
C-S: [CH3] + O=[S](=O)c1cc(Cc2ccccc2)[nH]n1, 3.168

**N#CC#Cc1ccccc1**

C-C: [C]#N + [C]#Cc1ccccc1, 6.557
C-C: [C]#CC#N + [c]1ccccc1, 6.245
C-H: N#CC#Cc1[c]cccc1 + [H], 4.958
C-H: N#CC#Cc1c[c]ccc1 + [H], 4.911
C-H: N#CC#Cc1cc[c]cc1 + [H], 4.907